Reaction thermochemistry (computed, gas phase, 298.15 K, ±0.6 kcal/mol)

reaction                                                                  reaction enthalpy (kcal/mol)  ΔG (kcal/mol)
NNC12CCC1CNC2 + chlorine, ClCl ⇌ NNC12CNCC1CC2Cl + hydrogen chloride, Cl  -33.1                         -32.5
NNC12CCC1CNC2 + hydrogen, [H][H] ⇌ NNC1CCCCNC1                            -25.9                         -18.0
NNC1C(C=O)C1C=O + hydrogen peroxide, OO ⇌ NNC1C(C=O)C1C(=O)O + water, O   -86.7                         -85.4
NNC1C(C=O)C1C=O + hydrogen, [H][H] ⇌ NNCC(C=O)CC=O                        -30.1                         -22.4